Bond dissociation enthalpies, calculated (gas phase, 298.15 K, some bonds left out, ±0.6 kcal/mol)

CC(C)(C)CC(C)(C)c1ccccc1

bond	radicals formed	bond dissociation enthalpy (kcal/mol)
C-C	[CH3] (methyl radical) + C[C](C)CC(C)(C)c1ccccc1	82.2
C-C	C[C](C)C (tert-butyl radical) + [CH2]C(C)(C)c1ccccc1	82.1
C-C	[CH2]C(C)(C)C + C[C](C)c1ccccc1	70.9
C-C	C[C](CC(C)(C)C)c1ccccc1 + [CH3] (methyl radical)	71.1
C-C	C[C](C)CC(C)(C)C + [c]1ccccc1 (phenyl radical)	93.9
C-H	[CH2]C(C)(C)CC(C)(C)c1ccccc1 + [H] (hydrogen atom)	100.6
C-H	CC(C)(C)[CH]C(C)(C)c1ccccc1 + [H] (hydrogen atom)	97.0
C-H	[CH2]C(C)(CC(C)(C)C)c1ccccc1 + [H] (hydrogen atom)	101.0
C-H	CC(C)(C)CC(C)(C)c1[c]cccc1 + [H] (hydrogen atom)	110.9
C-H	CC(C)(C)CC(C)(C)c1c[c]ccc1 + [H] (hydrogen atom)	112.3
C-H	CC(C)(C)CC(C)(C)c1cc[c]cc1 + [H] (hydrogen atom)	113.0

O=C(Nc1ccccc1)c1cc[nH]c1

bond	radicals formed	bond dissociation enthalpy (kcal/mol)
C-N	O=[C]c1cc[nH]c1 + [NH]c1ccccc1	81.3
C-N	[NH]C(=O)c1cc[nH]c1 + [c]1ccccc1 (phenyl radical)	107.0
C-C	O=[C]Nc1ccccc1 + [c]1cc[nH]c1	108.4
N-H	O=C([N]c1ccccc1)c1cc[nH]c1 + [H] (hydrogen atom)	94.5
C-H	O=C(Nc1[c]cccc1)c1cc[nH]c1 + [H] (hydrogen atom)	112.1
C-H	O=C(Nc1c[c]ccc1)c1cc[nH]c1 + [H] (hydrogen atom)	112.5
C-H	O=C(Nc1cc[c]cc1)c1cc[nH]c1 + [H] (hydrogen atom)	113.4
C-H	O=C(Nc1ccccc1)c1[c]c[nH]c1 + [H] (hydrogen atom)	117.3
C-H	O=C(Nc1ccccc1)c1c[c][nH]c1 + [H] (hydrogen atom)	118.7
N-H	O=C(Nc1ccccc1)C1=C[N]C=C1 + [H] (hydrogen atom)	95.9
C-H	O=C(Nc1ccccc1)c1[c][nH]cc1 + [H] (hydrogen atom)	118.6

O=C(O)CCCOP(=O)(O)O

bond	radicals formed	bond dissociation enthalpy (kcal/mol)
C-O	O=[C]CCCOP(=O)(O)O + [OH] (hydroxyl radical)	111.3
C-C	O=[C]O + [CH2]CCOP(=O)(O)O	96.8
C-C	[CH2]C(=O)O + [CH2]COP(=O)(O)O	90.9
C-C	[CH2]CC(=O)O + [CH2]OP(=O)(O)O	94.4
C-O	[CH2]CCC(=O)O + [O]P(=O)(O)O	97.3
O-P	[O]CCCC(=O)O + O=[P](O)O	115.7
O-P	O=C(O)CCCO[P](=O)O + [OH] (hydroxyl radical)	124.6
O-H	[O]C(=O)CCCOP(=O)(O)O + [H] (hydrogen atom)	110.4
C-H	O=C(O)[CH]CCOP(=O)(O)O + [H] (hydrogen atom)	93.7
C-H	O=C(O)C[CH]COP(=O)(O)O + [H] (hydrogen atom)	98.4
C-H	O=C(O)CC[CH]OP(=O)(O)O + [H] (hydrogen atom)	99.7
O-H	[O]P(=O)(O)OCCCC(=O)O + [H] (hydrogen atom)	115.4

ClC1CCCC1Br

bond	radicals formed	bond dissociation enthalpy (kcal/mol)
C-Cl	[Cl] (chlorine atom) + BrC1[CH]CCC1	79.5
C-Br	ClC1[CH]CCC1 + [Br] (bromine atom)	67.5
C-H	Cl[C]1CCCC1Br + [H] (hydrogen atom)	92.5
C-H	ClC1[CH]CCC1Br + [H] (hydrogen atom)	95.9
C-H	ClC1C[CH]CC1Br + [H] (hydrogen atom)	97.3
C-H	ClC1CC[CH]C1Br + [H] (hydrogen atom)	94.1
C-H	ClC1CCC[C]1Br + [H] (hydrogen atom)	95.3

O=C(O)C(=O)CO

bond	radicals formed	bond dissociation enthalpy (kcal/mol)
C-O	O=[C]C(=O)CO + [OH] (hydroxyl radical)	108.0
C-C	O=[C]O + O=[C]CO	81.4
C-C	O=[C]C(=O)O + [CH2]O	84.2
C-O	[CH2]C(=O)C(=O)O + [OH] (hydroxyl radical)	86.1
C-H	O=C(O)C(=O)[CH]O + [H] (hydrogen atom)	75.3
O-H	[O]CC(=O)C(=O)O + [H] (hydrogen atom)	109.5

CC(=O)OCNC(=O)c1cccc(Cl)c1

bond	radicals formed	bond dissociation enthalpy (kcal/mol)
C-C	[CH3] (methyl radical) + O=[C]OCNC(=O)c1cccc(Cl)c1	95.3
C-O	C[C]=O (acetyl radical) + [O]CNC(=O)c1cccc(Cl)c1	101.2
C-O	CC([O])=O + [CH2]NC(=O)c1cccc(Cl)c1	85.8
C-N	[CH2]OC(C)=O + [NH]C(=O)c1cccc(Cl)c1	98.1
C-N	CC(=O)OC[NH] + O=[C]c1cccc(Cl)c1	98.8
C-C	CC(=O)OCN[C]=O + Clc1c[c]ccc1	101.6
C-Cl	CC(=O)OCNC(=O)c1c[c]ccc1 + [Cl] (chlorine atom)	96.6
C-H	[CH2]C(=O)OCNC(=O)c1cccc(Cl)c1 + [H] (hydrogen atom)	98.5
C-H	CC(=O)O[CH]NC(=O)c1cccc(Cl)c1 + [H] (hydrogen atom)	97.8
N-H	CC(=O)OC[N]C(=O)c1cccc(Cl)c1 + [H] (hydrogen atom)	109.1
C-H	CC(=O)OCNC(=O)c1[c]ccc(Cl)c1 + [H] (hydrogen atom)	111.8
C-H	CC(=O)OCNC(=O)c1c[c]cc(Cl)c1 + [H] (hydrogen atom)	113.2
C-H	CC(=O)OCNC(=O)c1cc[c]c(Cl)c1 + [H] (hydrogen atom)	114.7
C-H	CC(=O)OCNC(=O)c1[c]c(Cl)ccc1 + [H] (hydrogen atom)	112.9

O=Cc1cc2ccc([N+](=O)[O-])cc2o1

bond	radicals formed	bond dissociation enthalpy (kcal/mol)
C-C	[CH]=O (formyl radical) + O=[N+]([O-])c1ccc2c[c]oc2c1	104.4
C-H	O=[C]c1cc2ccc([N+](=O)[O-])cc2o1 + [H] (hydrogen atom)	91.9
C-H	O=Cc1[c]c2ccc([N+](=O)[O-])cc2o1 + [H] (hydrogen atom)	121.5
C-H	O=Cc1cc2[c]cc([N+](=O)[O-])cc2o1 + [H] (hydrogen atom)	114.6
C-H	O=Cc1cc2c[c]c([N+](=O)[O-])cc2o1 + [H] (hydrogen atom)	116.1
C-H	O=Cc1cc2ccc([N+](=O)[O-])[c]c2o1 + [H] (hydrogen atom)	118.3
C-N	O=Cc1cc2cc[c]cc2o1 + O=[N+][O-]	72.8

COC(=O)c1ccc(C(C)=O)o1

bond	radicals formed	bond dissociation enthalpy (kcal/mol)
C-O	[CH3] (methyl radical) + CC(=O)c1ccc(C([O])=O)o1	89.4
C-O	C[O] (methoxy radical) + CC(=O)c1ccc([C]=O)o1	100.3
C-C	CO[C]=O + CC(=O)c1cc[c]o1	113.0
C-C	COC(=O)c1cc[c]o1 + C[C]=O (acetyl radical)	106.0
C-C	COC(=O)c1ccc([C]=O)o1 + [CH3] (methyl radical)	87.8
C-H	[CH2]OC(=O)c1ccc(C(C)=O)o1 + [H] (hydrogen atom)	99.4
C-H	COC(=O)c1[c]cc(C(C)=O)o1 + [H] (hydrogen atom)	120.8
C-H	COC(=O)c1c[c]c(C(C)=O)o1 + [H] (hydrogen atom)	121.3
C-H	[CH2]C(=O)c1ccc(C(=O)OC)o1 + [H] (hydrogen atom)	95.9